Isomers, computed (gas phase, 298.15 K)

C17H30N4OSi (±0.3 kcal/mol):

| isomer | ΔH relative to the lowest isomer listed (kcal/mol) |
| --- | --- |
| C[Si](C)(CCCCc1cnncn1)N1CCO[C@@H]2CCC[C@H]2C1 | 0.0 |
| C[Si](C)(CCCCc1cnncn1)N1CCO[C@@H]2CCC[C@@H]2C1 | 0.2 |

C8H12F3NO (±0.6 kcal/mol):

| isomer | ΔH relative to the lowest isomer listed (kcal/mol) |
| --- | --- |
| CC(=O)N[C@@H]1CC[C@H](C(F)(F)F)C1 | 0.0 |
| CC(=O)N[C@@H]1CCC[C@H]1C(F)(F)F | 0.8 |
| CC(=O)C1CCN(C(F)(F)F)CC1 | 15.9 |
| N=C(CC1CCC1)OCC(F)(F)F | 42.4 |

C6H8FNO3 (±0.2 kcal/mol):

| isomer | ΔH relative to the lowest isomer listed (kcal/mol) |
| --- | --- |
| NC(=O)/C(O)=C/C(=O)CCF | 0.0 |
| NC(=O)/C(O)=C\C(=O)CCF | 3.3 |